# Conformers (computed, isolated molecules, atoms numbered as in the SMILES, hydrogens last, from a machine-learned potential, ±0.1 kcal/mol)

## CC(=O)C/C=C\[C@H]1C[C@@H]1P(C)C

| conformer | shape | ΔE (kcal/mol) |
| --- | --- | --- |
| 1 | C1-C2-C4-C5 75°; C2-C4-C5-C6 80°; C5-C6-C7-C8 153°; C8-C9-P10-C11 100° | 0.00 |
| 2 | C1-C2-C4-C5 -78°; C2-C4-C5-C6 104°; C5-C6-C7-C8 146°; C8-C9-P10-C11 -167° | 0.31 |
| 3 | C1-C2-C4-C5 80°; C2-C4-C5-C6 -103°; C5-C6-C7-C8 145°; C8-C9-P10-C11 -163° | 0.51 |
| 4 | C1-C2-C4-C5 -175°; C2-C4-C5-C6 72°; C5-C6-C7-C8 153°; C8-C9-P10-C11 -164° | 0.76 |
| 5 | C1-C2-C4-C5 -176°; C2-C4-C5-C6 -112°; C5-C6-C7-C8 53°; C8-C9-P10-C11 -164° | 2.63 |

## C#CCC(=O)Nc1cccc(S)c1

| conformer | shape | ΔE (kcal/mol) |
| --- | --- | --- |
| 1 | C2-C3-C4-O5 -179°; C3-C4-N6-C7 180°; C4-N6-C7-C8 180°; C10-C11-S12-H21 179° | 0.00 |
| 2 | C2-C3-C4-O5 -180°; C3-C4-N6-C7 180°; C4-N6-C7-C8 1°; C10-C11-S12-H21 0° | 0.44 |

## CC(=O)Nc1cnccc1C

| conformer | shape | ΔE (kcal/mol) |
| --- | --- | --- |
| 1 | C1-C2-N4-C5 173°; C2-N4-C5-C6 -120° | 0.00 |
| 2 | C1-C2-N4-C5 -177°; C2-N4-C5-C6 -2° | 0.31 |
| 3 | C1-C2-N4-C5 -1°; C2-N4-C5-C6 52° | 1.56 |
| 4 | C1-C2-N4-C5 -5°; C2-N4-C5-C6 -109° | 2.20 |

## CC(C)c1cccc(CCC(=O)O)c1

| conformer | shape | ΔE (kcal/mol) |
| --- | --- | --- |
| 1 | C1-C2-C4-C5 -118°; C7-C8-C9-C10 -84°; C8-C9-C10-C11 -71°; C9-C10-C11-O12 -24°; C10-C11-O13-H29 178° | 0.00 |
| 2 | C1-C2-C4-C5 -62°; C7-C8-C9-C10 -83°; C8-C9-C10-C11 -71°; C9-C10-C11-O12 -27°; C10-C11-O13-H29 177° | 0.29 |
| 3 | C1-C2-C4-C5 -119°; C7-C8-C9-C10 -96°; C8-C9-C10-C11 71°; C9-C10-C11-O12 28°; C10-C11-O13-H29 -178° | 0.38 |
| 4 | C1-C2-C4-C5 -62°; C7-C8-C9-C10 -96°; C8-C9-C10-C11 71°; C9-C10-C11-O12 27°; C10-C11-O13-H29 -178° | 0.39 |
| 5 | C1-C2-C4-C5 63°; C7-C8-C9-C10 90°; C8-C9-C10-C11 180°; C9-C10-C11-O12 -1°; C10-C11-O13-H29 -180° | 0.61 |

## C=C(CF)NCNc1nc(NN(C[C@H](O)SC)C(C)=O)ns1

| conformer | shape | ΔE (kcal/mol) |
| --- | --- | --- |
| 1 | C1-C2-C3-F4 -110°; C1-C2-N5-C6 139°; C2-N5-C6-N7 -59°; N5-C6-N7-C8 -61°; C6-N7-C8-N9 -12° | 0.00 |
| 2 | C1-C2-C3-F4 -129°; C1-C2-N5-C6 -147°; C2-N5-C6-N7 62°; N5-C6-N7-C8 67°; C6-N7-C8-N9 -11°; hydrogen bond O15-H···O20 1.87 Å | 0.88 |
| 3 | C1-C2-C3-F4 -132°; C1-C2-N5-C6 11°; C2-N5-C6-N7 -178°; N5-C6-N7-C8 -161°; C6-N7-C8-N9 -166° | 2.49 |
| 4 | C1-C2-C3-F4 126°; C1-C2-N5-C6 -16°; C2-N5-C6-N7 179°; N5-C6-N7-C8 66°; C6-N7-C8-N9 4° | 2.76 |
| 5 | C1-C2-C3-F4 128°; C1-C2-N5-C6 147°; C2-N5-C6-N7 -57°; N5-C6-N7-C8 -63°; C6-N7-C8-N9 -168°; hydrogen bond O15-H···N21 1.99 Å | 4.80 |

## CN(CCN)C(=O)CC#N

| conformer | shape | ΔE (kcal/mol) |
| --- | --- | --- |
| 1 | C1-N2-C3-C4 -65°; N2-C3-C4-N5 -48°; C3-C4-N5-H18 -55°; C1-N2-C6-O7 165°; N2-C6-C8-C9 -64° | 0.00 |
| 2 | C1-N2-C3-C4 -55°; N2-C3-C4-N5 -51°; C3-C4-N5-H18 173°; C1-N2-C6-O7 -4°; N2-C6-C8-C9 -72° | 0.36 |
| 3 | C1-N2-C3-C4 -71°; N2-C3-C4-N5 -57°; C3-C4-N5-H18 69°; C1-N2-C6-O7 176°; N2-C6-C8-C9 65° | 0.52 |
| 4 | C1-N2-C3-C4 -93°; N2-C3-C4-N5 63°; C3-C4-N5-H18 -162°; C1-N2-C6-O7 175°; N2-C6-C8-C9 65° | 0.73 |
| 5 | C1-N2-C3-C4 -71°; N2-C3-C4-N5 -59°; C3-C4-N5-H18 76°; C1-N2-C6-O7 -2°; N2-C6-C8-C9 176° | 1.15 |